# Bonds broken and formed, calculated (isolated molecules, 298.15 K, bond dissociation enthalpies in kcal/mol, machine-learned potential, ±0.6 kcal/mol)

C=CCC=C(NC(C)=O)C1CC1 + ClCl -> C=CCC=C(NC(=O)CCl)C1CC1 + Cl
Broken: C-H in C=CCC=C(NC(C)=O)C1CC1 98.2, Cl-Cl in ClCl 57.8
Formed: C-Cl in C=CCC=C(NC(=O)CCl)C1CC1 78.8, H-Cl in Cl 103.0
ΔH = 156.0 - 181.8 = -25.8 kcal/mol